## Enthalpies of isomers, calculated (gas phase, 298.15 K, ±1 kJ/mol)

### C13H18O2S

isomer: relative enthalpy (kJ/mol)
- C[C@@H]1CCCC[C@H]1S(=O)(=O)c1ccccc1: 0.0
- C[C@@H]1CCCC[C@@H]1S(=O)(=O)c1ccccc1: 2.2

### C8H15NO2

- CO/N=C(/O)C1CCCCC1: 19.3
- CO/N=C(\O)C1CCCCC1: 0.0